Proton affinities (computed, isolated molecules, 298.15 K, from a machine-learned potential, ±0.5 kcal/mol)

OCC(O)CBr:

{"ion_formed": "OCC([OH2+])CBr", "atom": "O", "proton_affinity_kcal_per_mol": 192.3}
{"ion_formed": "OC(C[OH2+])CBr", "atom": "O", "proton_affinity_kcal_per_mol": 188.5}

OCC(O)CC1CC1:

{"ion_formed": "OC(C[OH2+])CC1CC1", "atom": "O", "proton_affinity_kcal_per_mol": 199.7}
{"ion_formed": "OCC([OH2+])CC1CC1", "atom": "O", "proton_affinity_kcal_per_mol": 199.2}

OCC(O)Cc1ccc(F)cc1:

{"ion_formed": "OCC([OH2+])Cc1ccc(F)cc1", "atom": "O", "proton_affinity_kcal_per_mol": 199.2}
{"ion_formed": "OC(C[OH2+])Cc1ccc(F)cc1", "atom": "O", "proton_affinity_kcal_per_mol": 198.1}